Geometry (computed, gas phase, Å, at the energy minimum):

31
C9H19NO2
H 0.6383 -0.1831 4.9282
O 0.0860 -1.2327 1.8954
C -0.0059 -0.5464 4.1357
H 0.4713 0.8667 0.4704
C -1.1860 -0.0170 -0.5415
N 1.1315 0.2508 -1.3682
H -0.3646 -1.5477 4.3575
H 2.9682 1.0400 -1.9380
C 0.6941 -1.2390 0.5915
H 1.7126 -0.5411 -3.1971
H 0.3144 -2.1408 0.1161
H 0.1936 -1.1807 -2.5805
H 1.7736 -1.3078 0.7057
H 1.7358 -1.7357 -1.8969
C 2.4660 0.7105 -1.0287
H 3.0930 -0.0598 -0.5577
C 0.2978 0.0144 -0.1921
C -1.6864 1.2667 -1.1849
C -3.1774 1.2158 -1.4840
H -3.7551 1.0562 -0.5728
C 0.7455 -0.5350 2.8384
O 1.7927 0.0284 2.6449
C 1.1947 -0.8641 -2.2949
H -1.7420 -0.2095 0.3797
H -1.3935 -0.8655 -1.2008
H -3.5239 2.1411 -1.9421
H -3.4083 0.3982 -2.1680
H -1.4710 2.1052 -0.5174
H -1.1221 1.4510 -2.0989
H 2.3998 1.5544 -0.3447
H -0.8729 0.1065 4.0457

Structure: CCC[C@@H](COC(C)=O)N(C)C

15
C5H6O4
O 1.4659 -0.5937 -0.1485
C 1.0425 0.5563 -0.6960
C 0.6949 -1.1153 0.9049
O -0.8929 -1.9095 -0.7372
H 0.4636 -0.3557 1.6530
C -0.5868 -1.7519 0.4082
C -0.0249 1.2966 -0.3611
H -2.1227 -2.5674 1.0976
O -1.1880 3.2852 -0.8847
C -0.2618 2.5325 -1.0968
H -0.7335 1.0344 0.4105
O -1.3334 -2.1430 1.4574
H 0.4758 2.7574 -1.8891
H 1.2965 -1.8887 1.3763
H 1.7049 0.8626 -1.4946

Structure: O=C/C=C/OCC(=O)O

15
C5H7NOS
H -2.6702 -1.8491 -1.8761
H -1.2354 -0.2232 0.8944
C -0.6946 0.1630 1.7575
C -1.7872 -1.2612 -1.8308
H 2.2710 -0.4752 0.9959
H -0.2399 -0.6411 2.3326
H 0.8620 0.2881 -2.7331
N 1.4346 -0.4216 -0.8736
C 1.5254 -0.0444 0.3264
H -1.3508 0.7556 2.3902
O 1.4519 1.6030 2.3580
S 0.6058 1.2719 1.1905
C 0.4326 0.2127 -1.7358
H 0.1761 1.2212 -1.3985
C -0.7812 -0.5997 -1.7974

Structure: C#CC/N=C\[S@@](C)=O